## Conformers of CC(C)(C)CC(=O)C[C@@H](O)CF (computed, isolated molecules, atoms numbered as in the SMILES, hydrogens last, ±0.4 kJ/mol)

conformer,shape,relative energy (kJ/mol)
1,C1-C2-C5-C6 55°; C2-C5-C6-O7 77°; C5-C6-C8-C9 168°; C6-C8-C9-O10 63°; C8-C9-O10-H27 -61°; hydrogen bond O10-H···O7 2.06 Å,0.0
2,C1-C2-C5-C6 67°; C2-C5-C6-O7 -74°; C5-C6-C8-C9 -178°; C6-C8-C9-O10 60°; C8-C9-O10-H27 -66°; hydrogen bond O10-H···O7 2.12 Å,0.7
3,C1-C2-C5-C6 -177°; C2-C5-C6-O7 -7°; C5-C6-C8-C9 168°; C6-C8-C9-O10 64°; C8-C9-O10-H27 -62°; hydrogen bond O10-H···O7 2.07 Å,1.0
4,C1-C2-C5-C6 61°; C2-C5-C6-O7 3°; C5-C6-C8-C9 175°; C6-C8-C9-O10 62°; C8-C9-O10-H27 -62°; hydrogen bond O10-H···O7 2.08 Å,4.4